Relaxed molecules: calculated positions (Å); atoms in no particular order

atom,x (Å),y (Å),z (Å)
O1,-1.901,1.024,-1.198
C2,-0.784,-0.240,0.499
H3,4.400,0.684,-0.307
H4,-1.748,-2.886,0.110
H5,-0.038,-0.992,0.221
H6,-2.911,-0.143,0.754
H7,4.489,0.313,1.423
O8,-2.341,-1.771,-1.457
C9,0.356,1.519,-1.002
H10,4.071,1.954,0.905
H11,-2.607,-0.854,-1.579
C12,-2.450,-2.071,-0.079
C13,-0.856,0.780,-0.613
C14,-2.121,-0.893,0.825
H15,-3.452,-2.438,0.160
S16,2.243,0.390,0.728
C17,3.971,0.899,0.668
H18,2.366,2.056,-0.967
H19,-2.107,-1.253,1.854
H20,0.187,2.233,-1.798
H21,-0.378,0.273,1.377
C22,1.611,1.417,-0.524

SMILES: CS/C=C\C(=O)CCCO

atom,x (Å),y (Å),z (Å)
H1,2.007,1.884,-2.784
C2,-0.245,0.232,-1.192
H3,2.190,0.204,-2.203
H4,-0.651,-1.874,0.811
H5,0.998,0.573,-3.459
O6,-0.172,-0.860,-1.698
H7,-1.462,1.645,-0.169
O8,0.530,1.268,-1.559
C9,-1.144,0.613,-0.055
H10,-0.915,0.901,2.072
C11,-2.206,-0.461,0.252
C12,1.493,0.953,-2.571
H13,-1.654,-1.454,2.218
H14,-3.078,-0.016,0.727
H15,1.461,1.274,1.396
C16,1.799,-0.781,1.553
C17,1.012,0.287,1.432
C18,-1.242,-1.092,1.280
H19,-2.512,-1.082,-0.584
H20,1.395,-1.783,1.587
C21,-0.473,0.245,1.320
H22,2.872,-0.675,1.627

SMILES: C=C[C@@H]1CC[C@@H]1C(=O)OC